## Reaction thermochemistry (computed, gas phase, 298.15 K, ±4 kJ/mol)

reaction: heat of reaction (kJ/mol)
CCC1CCN(c2ccccc2)C(=O)C1 + ClCl = CCC1CCN(c2cccc(Cl)c2)C(=O)C1 + Cl: -124
CCC1CCN(c2ccccc2)C(=O)C1 + ClCl = O=C1CC(CCCl)CCN1c1ccccc1 + Cl: -120
CCC1CCN(c2ccccc2)C(=O)C1 + O[N+](=O)[O-] = CCC1CCN(c2ccccc2[N+](=O)[O-])C(=O)C1 + O: -120
CCC1CCN(c2ccccc2)C(=O)C1 + ClCl = CCC1CC(=O)N(c2ccccc2)C(Cl)C1 + Cl: -134
CCCC(N)CCl = C=C(N)CCC + Cl: 39
CCCC(N)CCl + C = CCCCN + CCCl: 28
CCCC(N)CCl + ClCl = NC(CCl)CCCCl + Cl: -120
CCCC(N)CCl + O = CCCC(N)CO + Cl: 21
NC(S)C(=O)OCC(F)(F)F + ClCl = NC(S)C(=O)OC(Cl)C(F)(F)F + Cl: -104
NC(S)C(=O)OCC(F)(F)F + ClCl = NC(S)(Cl)C(=O)OCC(F)(F)F + Cl: -112
NC(S)C(=O)OCC(F)(F)F + O = NC(S)C(=O)O + OCC(F)(F)F: 7
NC(S)C(=O)OCC(F)(F)F + C = CCOC(=O)C(N)S + FC(F)F: 13
O=c1cc(S)oc2ccccc12 + ClCl = O=c1cc(S)oc2cc(Cl)ccc12 + Cl: -120
O=c1cc(S)oc2ccccc12 + ClCl = O=c1c(Cl)c(S)oc2ccccc12 + Cl: -111
O=c1cc(S)oc2ccccc12 + O[N+](=O)[O-] = O=c1cc(S)oc2ccc([N+](=O)[O-])cc12 + O: -120
O=c1cc(S)oc2ccccc12 + O[N+](=O)[O-] = O=c1cc(S)oc2c([N+](=O)[O-])cccc12 + O: -97
COc1ccc(C2CCC(CCl)C2)cc1 + O[N+](=O)[O-] = COc1ccc(C2CCC(CCl)C2)cc1[N+](=O)[O-] + O: -107
COc1ccc(C2CCC(CCl)C2)cc1 + ClCl = COc1ccc(C2CCC(CCl)C2)c(Cl)c1 + Cl: -123
COc1ccc(C2CCC(CCl)C2)cc1 + ClCl = COc1ccc(C2CC(Cl)C(CCl)C2)cc1 + Cl: -132
COc1ccc(C2CCC(CCl)C2)cc1 + O[N+](=O)[O-] = COc1ccc(C2CCC(CCl)C2)c([N+](=O)[O-])c1 + O: -116
NC(=O)c1cccc(C(=O)OCC(=O)O)c1 + ClCl = NC(=O)c1cccc(C(=O)OCC(=O)O)c1Cl + Cl: -85
NC(=O)c1cccc(C(=O)OCC(=O)O)c1 + O = N + O=C(O)COC(=O)c1cccc(C(=O)O)c1: 2
NC(=O)c1cccc(C(=O)OCC(=O)O)c1 + CN = CNC(=O)COC(=O)c1cccc(C(N)=O)c1 + O: -32
NC(=O)c1cccc(C(=O)OCC(=O)O)c1 + O = NC(=O)c1cccc(C(=O)O)c1 + O=C(O)CO: 5
COC=NCc1ccc(OC)cc1 + ClCl = COC=NCc1ccc(OCCl)cc1 + Cl: -127
COC=NCc1ccc(OC)cc1 + O[N+](=O)[O-] = COC=NCc1ccc(OC)cc1[N+](=O)[O-] + O: -122
COC=NCc1ccc(OC)cc1 + C = CN=COC + COc1ccc(C)cc1: 15
COC=NCc1ccc(OC)cc1 + O[N+](=O)[O-] = COC=NCc1ccc(OC)c([N+](=O)[O-])c1 + O: -106